Distorted molecules, calculated positions (Å) and forces (meV/Å, ±9). Atoms in the order of the SMILES, hydrogens last

**CO/C(=C\OC(F)(F)F)C1CC1**

Energy above the relaxed shape: 245 meV

C1: at (-1.815, -1.680, -0.333); force (-296, 394, 1123)
O2: at (-1.007, -0.835, -1.083); force (1191, 1448, -637)
C3: at (-0.182, 0.085, -0.454); force (-374, -1705, 73)
C4: at (0.285, -0.004, 0.804); force (255, 790, 182)
O5: at (0.085, -1.081, 1.686); force (-381, 500, -133)
C6: at (-0.382, -0.761, 2.929); force (1313, 1915, -1354)
F7: at (0.508, 0.072, 3.564); force (-953, -679, -322)
F8: at (-1.557, -0.110, 2.887); force (532, -508, 223)
F9: at (-0.468, -1.861, 3.581); force (-460, -874, 962)
C10: at (0.257, 1.138, -1.390); force (941, -799, 629)
C11: at (1.586, 1.817, -1.229); force (204, 343, 242)
C12: at (1.417, 0.858, -2.341); force (-1115, 342, -534)
H13: at (-2.570, -2.065, -0.975); force (-426, -324, -635)
H14: at (-2.300, -1.111, 0.452); force (-195, 29, 249)
H15: at (-1.260, -2.472, 0.124); force (332, -563, 180)
H16: at (0.919, 0.814, 1.166); force (-335, -586, 33)
H17: at (-0.556, 1.707, -1.742); force (-627, 681, -586)
H18: at (1.599, 2.864, -1.482); force (125, 78, 69)
H19: at (2.255, 1.519, -0.431); force (-224, 113, -19)
H20: at (1.286, 1.222, -3.350); force (116, 64, 79)
H21: at (1.860, -0.101, -2.276); force (378, -660, 178)

**OC/C=C(\c1ccco1)C1CC1**

Energy above the relaxed shape: 579 meV

O1: at (-2.987, -0.337, 1.587); force (451, -134, -965)
C2: at (-2.521, -0.611, 0.263); force (-594, -2678, -678)
C3: at (-1.102, -1.217, 0.178); force (-3373, -684, 620)
C4: at (-0.032, -0.490, 0.145); force (3901, 1356, -364)
C5: at (0.060, 0.984, 0.205); force (814, -2215, -345)
C6: at (1.076, 1.800, -0.144); force (-1670, 2071, 712)
C7: at (0.587, 3.140, 0.166); force (399, -141, -268)
C8: at (-0.653, 2.977, 0.696); force (1645, -546, -643)
O9: at (-0.945, 1.650, 0.736); force (-1870, 966, 727)
C10: at (1.359, -1.114, 0.038); force (-1687, -1156, -1399)
C11: at (1.502, -2.513, -0.604); force (2604, 1183, 1619)
C12: at (2.021, -1.294, -1.300); force (-2342, 541, -1219)
H13: at (-2.425, 0.398, 1.809); force (119, 512, 693)
H14: at (-3.223, -1.400, -0.162); force (727, 1023, 595)
H15: at (-2.586, 0.238, -0.393); force (-64, 548, -57)
H16: at (-1.023, -2.302, 0.208); force (-14, 256, -38)
H17: at (1.977, 1.560, -0.580); force (1570, -562, -757)
H18: at (1.090, 4.093, -0.017); force (-243, -547, 156)
H19: at (-1.350, 3.660, 1.063); force (-996, 614, 496)
H20: at (1.985, -0.892, 0.840); force (990, 251, 1192)
H21: at (0.653, -2.992, -0.943); force (-1463, -730, -759)
H22: at (2.281, -3.167, -0.180); force (-638, 338, -113)
H23: at (3.041, -1.084, -1.426); force (1187, -61, 91)
H24: at (1.406, -0.964, -2.167); force (546, -199, 706)

**Cc1cc([S@](C)=O)on1**

Energy above the relaxed shape: 3683 meV

C1: at (-0.866, -2.937, 0.873); force (1761, 4156, 4892)
C2: at (-0.074, -1.651, 0.531); force (-1676, 3973, -4346)
C3: at (-0.621, -0.638, -0.484); force (-4736, -4209, 589)
C4: at (0.340, 0.167, -0.622); force (1684, 6739, -1168)
S5: at (0.581, 1.723, -1.403); force (-3948, -508, -7332)
C6: at (0.724, 2.912, -0.272); force (-260, -3584, 7868)
O7: at (-0.818, 2.036, -2.143); force (3231, -910, 1791)
O8: at (1.351, 0.023, 0.191); force (875, -572, -168)
N9: at (1.098, -1.098, 0.798); force (792, -5683, 4735)
H10: at (-0.040, -3.230, 1.570); force (-1406, -1316, 169)
H11: at (-0.956, -3.588, 0.079); force (-528, -1099, -1615)
H12: at (-1.858, -2.574, 1.495); force (2537, -1340, -1846)
H13: at (-1.629, -0.527, -0.955); force (1275, -376, 457)
H14: at (1.712, 2.600, 0.310); force (-1974, 799, -730)
H15: at (-0.217, 2.789, 0.464); force (2106, 530, -1333)
H16: at (0.813, 3.872, -0.524); force (268, 3401, -1963)